**Proton affinities (computed, isolated molecules, 298.15 K, from a machine-learned potential, ±0.5 kcal/mol)**

CS(=O)(=O)c1ccnc(O)n1:

ion formed: atom, proton affinity (kcal/mol)
CS(=O)(=O)c1ccnc(O)[nH+]1: N, 208.4
CS(=O)(=O)c1cc[nH+]c(O)n1: N, 207.2
CS(=O)(=[OH+])c1ccnc(O)n1: O, 195.1
CS(=O)(=O)c1ccnc([OH2+])n1: O, 167.5

O=C=C(CF)CCO:

O=C=C(CF)CC[OH2+]: O, 196.7
OCCC(=C=[OH+])CF: O, 165.4

O=C(CCO)Cc1ccncc1:

O=C(CCO)Cc1cc[nH+]cc1: N, 228.5
OCCC(=[OH+])Cc1ccncc1: O, 205.3

CC(=O)OCC#CCF:

CC(=[OH+])OCC#CCF: O, 195.9
CC(=O)[OH+]CC#CCF: O, 177.5

C=Cc1cc(C2CC2)n[nH]1:

C=Cc1cc(C2CC2)[nH+][nH]1: N, 223.1

C#Cc1cccc(C(=O)NCC#N)c1:

C#Cc1cccc(C(=[OH+])NCC#N)c1: O, 205.8

CC#CCSC(C)=O:

CC#CCSC(C)=[OH+]: O, 200.6
CC#CC[SH+]C(C)=O: S, 190.2

CCCOC(=O)c1cccc(OC)c1:

CCCOC(=[OH+])c1cccc(OC)c1: O, 207.2
CCCOC(=O)c1cccc([OH+]C)c1: O, 186.8
CCC[OH+]C(=O)c1cccc(OC)c1: O, 186.4

CC(C)(C)COc1cccc(C(C)(C)C)c1:

CC(C)(C)C[OH+]c1cccc(C(C)(C)C)c1: O, 197.5

CC(=O)ON1CCC(C(C)(C)C)C1:

CC(=O)O[NH+]1CCC(C(C)(C)C)C1: N, 227.0
CC(=[OH+])ON1CCC(C(C)(C)C)C1: O, 214.5
CC(=O)[OH+]N1CCC(C(C)(C)C)C1: O, 189.7

CC(=O)Nc1c[nH]c2cc(N)ccc12:

CC(=[OH+])Nc1c[nH]c2cc(N)ccc12: O, 222.4
CC(=O)Nc1c[nH]c2cc([NH3+])ccc12: N, 215.6

CC(=O)Oc1cc(B(O)O)[nH]n1:

CC(=O)Oc1cc(B(O)O)[nH][nH+]1: N, 221.8
CC(=[OH+])Oc1cc(B(O)O)[nH]n1: O, 211.4
CC(=O)Oc1cc(B(O)[OH2+])[nH]n1: O, 176.2